# Calculated heats of reaction (isolated molecules, 298.15 K, ±0.4 to 1 kcal/mol)

reaction	ΔH (kcal/mol)
C#Cc1ccccc1C(Cc1cccc(S)n1)NN + chlorine, ClCl -> C#Cc1ccccc1C(Cc1cc(Cl)cc(S)n1)NN + hydrogen chloride, Cl	-30.4
C#Cc1ccccc1C(Cc1cccc(S)n1)NN + hydrogen, [H][H] -> C=Cc1ccccc1C(Cc1cccc(S)n1)NN	-40.2
CCCNC(=O)COC + chlorine, ClCl -> CCCNC(=O)COCCl + hydrogen chloride, Cl	-31.3
CCCNC(=O)COC + chlorine, ClCl -> CCC(Cl)NC(=O)COC + hydrogen chloride, Cl	-31.9
N=CCC=O + hydrogen, [H][H] -> N=CCCO	-20.8
N=CCC=O + hydrogen cyanide, C#N -> N#CC(O)CC=N	-16.8